Calculated positions (Å), relaxed molecules. Atoms in no particular order

atom x y z
H1 -2.632 -0.685 1.873
H2 -0.326 1.760 -1.912
H3 -0.761 0.573 0.856
C4 0.543 3.036 -0.484
H5 1.988 0.912 -0.061
C6 -2.070 -1.583 1.647
O7 -3.816 -2.977 2.432
C8 -0.845 -1.547 1.115
H9 2.560 -0.717 -1.849
C10 -2.712 -2.869 1.947
Cl11 3.199 1.404 -2.630
H12 0.701 -0.150 1.549
C13 -0.099 -0.295 0.811
C14 2.018 0.193 -2.084
H15 -0.084 3.886 -0.714
O16 0.473 -0.436 -0.477
H17 1.290 3.163 0.289
H18 1.327 0.008 -2.902
C19 1.269 0.680 -0.856
C20 0.421 1.882 -1.134
H21 -2.114 -3.763 1.692
H22 -0.329 -2.476 0.895

Bonds of each atom but hydrogen, with their lengths:
C4: H15 1.081, H17 1.082, C20 1.330
C6: H1 1.083, C8 1.336, C10 1.468
O7: C10 1.211
C8: C6 1.336, C13 1.489, H22 1.085
C10: C6 1.468, O7 1.211, H21 1.105
Cl11: C14 1.777
C13: H3 1.093, C8 1.489, H12 1.098, O16 1.416
C14: H9 1.085, Cl11 1.777, H18 1.087, C19 1.519
O16: C13 1.416, C19 1.422
C19: H5 1.097, C14 1.519, O16 1.422, C20 1.497
C20: H2 1.085, C4 1.330, C19 1.497

Double bonds: C4=C20, C6=C8, O7=C10

C19 [C@H]: H5, C14, O16 anticlockwise seen from C20
C8=C6 E: C13 and C10 on opposite sides

SMILES: C=C[C@H](CCl)OC/C=C/C=O

Atoms in the order of the SMILES: C4, C20, C19, C14, Cl11, O16, C13, C8, C6, C10, O7

atom x y z
S1 1.273 -1.649 2.370
C2 0.230 -2.165 1.072
C3 -0.379 1.950 -1.210
H4 0.023 -3.225 1.144
C5 0.411 1.997 -0.111
H6 -1.438 0.170 -2.091
H7 -0.628 2.776 -1.849
C8 -0.326 -1.486 0.053
H9 0.951 2.786 0.379
H10 -0.946 -2.059 -0.625
C11 -0.800 0.591 -1.335
H12 1.348 -0.359 2.039
C13 -0.234 -0.093 -0.299
O14 0.514 0.766 0.460

Bonds of each atom but hydrogen, with their lengths:
S1: C2 1.743, H12 1.334
C2: S1 1.743, H4 1.082, C8 1.345
C3: C5 1.354, H7 1.074, C11 1.428
C5: C3 1.354, H9 1.074, O14 1.361
C8: C2 1.345, H10 1.083, C13 1.440
C11: C3 1.428, H6 1.075, C13 1.364
C13: C8 1.440, C11 1.364, O14 1.369
O14: C5 1.361, C13 1.369

Double bond: C2=C8
Aromatic bonds: C3:C5, C3:C11, C5:O14, C11:C13, C13:O14

C2=C8 Z: S1 and C13 on the same side

SMILES: S/C=C\c1ccco1

Atoms in the order of the SMILES: S1, C2, C8, C13, C11, C3, C5, O14

atom x y z
H1 -1.861 -1.934 1.347
C2 0.328 -0.560 2.184
H3 -1.084 -0.404 -2.606
C4 0.844 -1.321 -2.757
H5 -1.194 -2.591 2.853
H6 -2.739 0.634 2.781
C7 -1.753 0.641 2.324
C8 -1.743 -1.755 2.424
H9 0.475 -2.233 -3.203
C10 -0.024 -0.288 -2.422
H11 2.198 1.920 -1.148
C12 2.201 -1.171 -2.507
C13 1.820 1.015 -1.607
H14 -1.210 1.542 2.602
C15 -0.702 1.875 0.071
H16 0.354 -0.692 1.093
C17 2.700 -0.008 -1.934
C18 -0.494 1.984 -1.428
H19 -1.447 1.885 -1.948
S20 -2.075 0.838 0.503
N21 -1.028 -0.524 2.703
H22 0.839 0.367 2.430
Cl23 3.289 -2.453 -2.917
O24 0.034 2.400 0.870
C25 0.453 0.889 -1.851
H26 -2.729 -1.717 2.883
H27 -0.070 2.966 -1.630
H28 3.758 0.089 -1.749
H29 0.859 -1.392 2.643

Bonds of each atom but hydrogen, with their lengths:
C2: H16 1.099, N21 1.452, H22 1.087, H29 1.089
C4: H9 1.080, C10 1.390, C12 1.388
C7: H6 1.087, H14 1.088, S20 1.860, N21 1.424
C8: H1 1.098, H5 1.088, N21 1.451, H26 1.088
C10: H3 1.082, C4 1.390, C25 1.392
C12: C4 1.388, C17 1.389, Cl23 1.731
C13: H11 1.083, C17 1.388, C25 1.394
C15: C18 1.517, S20 1.774, O24 1.207
C17: C12 1.389, C13 1.388, H28 1.078
C18: C15 1.517, H19 1.090, C25 1.508, H27 1.089
S20: C7 1.860, C15 1.774
N21: C2 1.452, C7 1.424, C8 1.451
Cl23: C12 1.731
O24: C15 1.207
C25: C10 1.392, C13 1.394, C18 1.508

Double bond: C15=O24
Aromatic bonds: C4:C10, C4:C12, C10:C25, C12:C17, C13:C17, C13:C25

SMILES: CN(C)CSC(=O)Cc1ccc(Cl)cc1

Atoms in the order of the SMILES: C2, N21, C8, C7, S20, C15, O24, C18, C25, C10, C4, C12, Cl23, C17, C13

atom x y z
H1 -3.437 -1.543 1.696
H2 1.193 -0.066 -1.937
C3 -0.139 0.848 -0.430
C4 -1.157 -0.098 -0.019
H5 -0.513 1.470 -1.250
O6 1.608 -2.025 -0.700
C7 1.187 0.251 -0.902
O8 1.644 -0.812 1.104
O9 -0.375 2.333 1.504
C10 -2.940 -1.899 0.796
C11 2.176 1.370 -0.582
O12 1.601 2.149 0.464
C13 0.295 1.839 0.656
H14 -2.449 -2.843 1.025
H15 2.318 2.002 -1.458
C16 -1.963 -0.919 0.339
H17 -3.694 -2.079 0.033
H18 3.136 0.994 -0.240
N19 1.509 -0.970 -0.099

Bonds of each atom but hydrogen, with their lengths:
C3: C4 1.449, H5 1.095, C7 1.529, C13 1.533
C4: C3 1.449, C16 1.205
O6: N19 1.218
C7: H2 1.082, C3 1.529, C11 1.527, N19 1.496
O8: N19 1.221
O9: C13 1.188
C10: H1 1.088, H14 1.088, C16 1.457, H17 1.088
C11: C7 1.527, O12 1.425, H15 1.089, H18 1.086
O12: C11 1.425, C13 1.356
C13: C3 1.533, O9 1.188, O12 1.356
C16: C4 1.205, C10 1.457
N19: O6 1.218, C7 1.496, O8 1.221

Double bonds: O6=N19, O9=C13
Triple bond: C4#C16

SMILES: CC#C[C@H]1C(=O)OC[C@H]1[N+](=O)[O-]

Atoms in the order of the SMILES: C10, C16, C4, C3, C13, O9, O12, C11, C7, N19, O6, O8